## Geometry and vibrations, calculated (isolated molecules, Å, at the energy minimum)

### C[C@@H](C(=O)O[C@@]12CCNC[C@H]1CCO2)c1nncn1B(O)O, C12H19BN4O5

Harmonic vibrations (cm^-1): 7, 24, 47, 68, 96, 106, 120, 134, 151, 172, 193, 200, 208, 220, 237, 265, 288, 326, 337, 354, 382, 394, 440, 463, 471, 514, 517, 548, 561, 621, 644, 652, 665, 685, 695, 712, 742, 770, 794, 819, 836, 849, 880, 888, 891, 906, 929, 952, 964, 969, 984, 1014, 1021, 1033, 1041, 1044, 1097, 1101, 1118, 1129, 1131, 1134, 1163, 1184, 1196, 1199, 1211, 1213, 1241, 1250, 1265, 1290, 1290, 1298, 1323, 1331, 1347, 1373, 1385, 1385, 1396, 1399, 1403, 1411, 1422, 1440, 1488, 1494, 1496, 1501, 1503, 1507, 1508, 1515, 1534, 1542, 1546, 1751, 3022, 3044, 3056, 3057, 3063, 3067, 3078, 3106, 3108, 3109, 3112, 3131, 3135, 3139, 3156, 3284, 3457, 3516, 3875
Zero-point energy: 884 kJ/mol
Entropy at 298.15 K (vibrations below 60 cm^-1 counted as 60): 597.5 J/(mol K)
Rotational constants (GHz): 0.511, 0.193, 0.175

41
C[C@@H](C(=O)O[C@@]12CCNC[C@H]1CCO2)c1nncn1B(O)O C12H19BN4O5
C -0.20 1.94 2.67
C 0.37 1.41 1.36
C -0.45 0.26 0.81
O -1.66 0.27 0.72
O 0.33 -0.74 0.43
C -0.26 -1.95 -0.18
C -0.95 -1.60 -1.47
C 0.10 -1.00 -2.43
N 1.30 -1.81 -2.61
C 1.94 -2.20 -1.35
C 0.93 -2.86 -0.42
C 1.27 -3.26 1.01
C -0.13 -3.34 1.63
O -1.02 -2.60 0.77
C 0.54 2.46 0.30
N 1.70 2.64 -0.28
N 1.57 3.69 -1.17
C 0.34 4.09 -1.08
N -0.39 3.35 -0.18
B -1.83 3.61 0.08
O -2.24 4.84 -0.32
O -2.68 2.73 0.62
H -0.22 1.15 3.42
H 0.43 2.75 3.04
H -1.21 2.32 2.56
H 1.38 1.04 1.52
H -1.35 -2.53 -1.89
H -1.78 -0.92 -1.31
H -0.35 -0.84 -3.41
H 0.41 -0.03 -2.05
H 1.07 -2.64 -3.14
H 2.77 -2.87 -1.58
H 2.36 -1.31 -0.89
H 0.52 -3.73 -0.94
H 1.80 -4.21 1.07
H 1.88 -2.50 1.49
H -0.17 -2.91 2.63
H -0.50 -4.36 1.67
H -0.10 4.90 -1.64
H -3.19 4.94 -0.20
H -2.36 1.81 0.73

### C[C@@H](C(=O)O[C@]12CCNC[C@@H]1CCO2)c1nncn1B(O)O, C12H19BN4O5

Harmonic vibrations (cm^-1): 21, 33, 49, 74, 93, 116, 124, 142, 162, 179, 193, 199, 205, 207, 237, 268, 292, 329, 331, 354, 384, 390, 442, 463, 469, 511, 518, 548, 567, 621, 639, 650, 657, 686, 694, 712, 735, 776, 782, 822, 830, 842, 849, 882, 892, 903, 922, 951, 964, 969, 982, 1012, 1024, 1036, 1040, 1044, 1095, 1102, 1116, 1126, 1131, 1140, 1162, 1181, 1185, 1200, 1211, 1213, 1241, 1247, 1265, 1288, 1289, 1299, 1314, 1331, 1347, 1370, 1380, 1383, 1394, 1397, 1402, 1410, 1424, 1436, 1486, 1493, 1494, 1500, 1503, 1508, 1508, 1514, 1532, 1541, 1546, 1754, 3021, 3050, 3058, 3059, 3061, 3068, 3079, 3102, 3107, 3107, 3116, 3134, 3135, 3138, 3158, 3284, 3510, 3513, 3875
Zero-point energy: 884 kJ/mol
Entropy at 298.15 K (vibrations below 60 cm^-1 counted as 60): 594.6 J/(mol K)
Rotational constants (GHz): 0.539, 0.208, 0.190

41
C[C@@H](C(=O)O[C@]12CCNC[C@@H]1CCO2)c1nncn1B(O)O C12H19BN4O5
C -2.27 -2.59 0.49
C -1.03 -1.73 0.67
C -0.82 -0.72 -0.45
O -1.72 -0.16 -1.03
O 0.47 -0.49 -0.64
C 0.89 0.79 -1.24
C 0.62 0.79 -2.72
C 1.43 -0.35 -3.35
N 2.86 -0.36 -3.01
C 3.11 -0.30 -1.57
C 2.38 0.86 -0.94
C 2.35 1.09 0.57
C 1.09 1.95 0.73
O 0.32 1.81 -0.50
C -0.97 -0.96 1.96
N 0.05 -1.06 2.76
N -0.19 -0.23 3.85
C -1.35 0.31 3.65
N -1.92 -0.09 2.46
B -3.23 0.42 2.00
O -3.98 0.97 2.99
O -3.67 0.39 0.74
H -2.21 -3.14 -0.44
H -2.33 -3.30 1.31
H -3.18 -2.00 0.47
H -0.14 -2.35 0.70
H 0.95 1.76 -3.11
H -0.44 0.68 -2.92
H 1.35 -0.30 -4.43
H 1.01 -1.30 -3.03
H 3.31 0.42 -3.46
H 2.78 -1.24 -1.12
H 4.19 -0.22 -1.41
H 2.72 1.78 -1.42
H 2.24 0.15 1.11
H 3.23 1.61 0.94
H 1.31 3.01 0.83
H 0.47 1.63 1.56
H -1.85 0.99 4.32
H -4.78 1.35 2.64
H -3.04 0.15 0.03